# Reaction enthalpies from bond strengths (calculated, gas phase, 298.15 K, bond dissociation enthalpies in kJ/mol, from a machine-learned potential, ±2 kJ/mol)

C#CC[Si](C)(CC=C)c1ccc(C(=O)O)c(C(C)=O)c1 + [H][H] -> O=CO + C#CC[Si](C)(CC=C)c1cccc(C(C)=O)c1
Broken: C-C in C#CC[Si](C)(CC=C)c1ccc(C(=O)O)c(C(C)=O)c1 420, H-H in [H][H] 435
Formed: C-H in O=CO 412, C-H in C#CC[Si](C)(CC=C)c1cccc(C(C)=O)c1 470
ΔH = 855 - 882 = -27 kJ/mol

C#CCn1cccn1 + Cl -> C#CC(Cl)n1cccn1 + [H][H]
Broken: C-H in C#CCn1cccn1 342, Cl-H in Cl 431
Formed: C-Cl in C#CC(Cl)n1cccn1 264, H-H in [H][H] 435
ΔH = 773 - 699 = 74 kJ/mol

C#CCn1ccnc1 + ClCl -> Cl + C#CCn1ccnc1Cl
Broken: H-C in C#CCn1ccnc1 489, Cl-Cl in ClCl 242
Formed: H-Cl in Cl 431, C-Cl in C#CCn1ccnc1Cl 416
ΔH = 731 - 847 = -116 kJ/mol